**Geometry, computed (gas phase, Å, at the energy minimum)**

28
C12H14O2
H 3.0561 -2.0725 3.4081
C -0.5563 0.5766 -0.6573
H -3.1417 2.2228 -2.2679
H -4.8905 0.2704 1.0342
C 2.5607 -1.7444 2.5055
H 0.7665 -2.8626 2.8888
C 1.2729 -2.1868 2.2142
C 0.5420 -0.4128 -1.0652
C 1.2815 -0.8985 0.1651
H 4.2108 -0.5470 1.8397
H -1.8682 0.0611 -2.2546
H 0.4998 1.5732 0.6473
H 3.0863 0.1758 -0.2407
H 1.4913 1.1080 -1.7408
C 0.6393 -1.7639 1.0534
C -3.4928 1.2804 -0.4375
H -0.8431 1.4546 -2.5814
H -2.1497 2.8025 -0.9398
C -4.2291 0.7343 0.3459
H -1.1642 0.1310 0.1349
H -0.3606 -2.1158 0.8294
C 3.2074 -0.8871 1.6250
C -2.5775 1.9073 -1.3903
C -1.4476 0.9675 -1.8167
O 0.0619 1.7742 -0.1850
O 1.3960 0.1886 -2.0141
C 2.5717 -0.4681 0.4579
H 0.0770 -1.2690 -1.5582
SMILES: C#CCC[C@H](O)[C@@H](O)c1ccccc1